Bonds broken and formed, computed (isolated molecules, 298.15 K, bond dissociation enthalpies in kcal/mol, machine-learned potential, ±0.6 kcal/mol)

CN(C)CC(=O)c1nnn(C)n1 + chloromethane (CCl) → methane (C) + CN(C)C(Cl)C(=O)c1nnn(C)n1: ΔH -8.3 kcal/mol
  broken: H-C in CN(C)CC(=O)c1nnn(C)n1 73.3, C-Cl in chloromethane (CCl) 83.6
  formed: H-C in methane (C) 104.7, C-Cl in CN(C)C(Cl)C(=O)c1nnn(C)n1 60.5